Conformers, calculated (isolated molecules, atoms numbered as in the SMILES, hydrogens last, ±0.004 eV)

NC(=O)[C@@H]1C[C@@H](C(=O)O)[C@H](F)[C@H](Br)S1:

conformer: shape, ΔE (eV)
1: H15-N1-C2-O3 12°; N1-C2-C4-C5 170°; C5-C6-C7-O8 65°; C6-C7-O9-H21 179°; C2 on C4 axial; C7 on C6 equatorial; F11 on C10 equatorial; Br13 on C12 axial, 0.000
2: H15-N1-C2-O3 5°; N1-C2-C4-C5 171°; C5-C6-C7-O8 111°; C6-C7-O9-H21 179°; C2 on C4 equatorial; C7 on C6 axial; F11 on C10 axial; Br13 on C12 equatorial, 0.145
3: H15-N1-C2-O3 -178°; N1-C2-C4-C5 85°; C5-C6-C7-O8 123°; C6-C7-O9-H21 180°; C2 on C4 equatorial; C7 on C6 axial; F11 on C10 axial; Br13 on C12 equatorial, 0.164
4: H15-N1-C2-O3 0°; N1-C2-C4-C5 94°; C5-C6-C7-O8 98°; C6-C7-O9-H21 177°, 0.183
5: H15-N1-C2-O3 -3°; N1-C2-C4-C5 82°; C5-C6-C7-O8 -10°; C6-C7-O9-H21 178°; C2 on C4 equatorial; C7 on C6 axial; F11 on C10 axial; Br13 on C12 equatorial, 0.217

NC(=O)[C@@H]1C[C@H](C(=O)O)[C@@H](F)[C@@H](Br)S1:

1: H15-N1-C2-O3 176°; N1-C2-C4-C5 176°; C5-C6-C7-O8 -83°; C6-C7-O9-H21 -177°; C2 on C4 equatorial; C7 on C6 equatorial; F11 on C10 equatorial; Br13 on C12 axial, 0.000
2: H15-N1-C2-O3 176°; N1-C2-C4-C5 153°; C5-C6-C7-O8 -108°; C6-C7-O9-H21 -173°; C2 on C4 axial; C7 on C6 axial; F11 on C10 axial; Br13 on C12 equatorial, 0.026
3: H15-N1-C2-O3 174°; N1-C2-C4-C5 178°; C5-C6-C7-O8 101°; C6-C7-O9-H21 178°; C2 on C4 equatorial; C7 on C6 equatorial; F11 on C10 equatorial; Br13 on C12 axial, 0.029
4: H15-N1-C2-O3 -2°; N1-C2-C4-C5 85°; C5-C6-C7-O8 103°; C6-C7-O9-H21 179°; C2 on C4 equatorial; C7 on C6 equatorial; F11 on C10 equatorial; Br13 on C12 axial, 0.094
5: H15-N1-C2-O3 5°; N1-C2-C4-C5 178°; C5-C6-C7-O8 0°; C6-C7-O9-H21 10°; C2 on C4 equatorial; C7 on C6 equatorial; F11 on C10 equatorial; Br13 on C12 axial, 0.182

NC(=O)[C@@H]1C[C@H](C(=O)O)[C@H](F)[C@@H](Br)S1:

1: H15-N1-C2-O3 2°; N1-C2-C4-C5 83°; C5-C6-C7-O8 3°; C6-C7-O9-H21 -180°; C2 on C4 equatorial; C7 on C6 equatorial; F11 on C10 axial; Br13 on C12 axial, 0.000
2: H15-N1-C2-O3 174°; N1-C2-C4-C5 173°; C5-C6-C7-O8 -164°; C6-C7-O9-H21 178°; C2 on C4 equatorial; C7 on C6 equatorial; F11 on C10 axial; Br13 on C12 axial, 0.001
3: H15-N1-C2-O3 9°; N1-C2-C4-C5 160°; C5-C6-C7-O8 156°; C6-C7-O9-H21 -14°; hydrogen bond O9-H···O3 1.71 Å, 0.125
4: H15-N1-C2-O3 -170°; N1-C2-C4-C5 119°; C5-C6-C7-O8 -3°; C6-C7-O9-H21 179°, 0.203
5: H15-N1-C2-O3 0°; N1-C2-C4-C5 83°; C5-C6-C7-O8 96°; C6-C7-O9-H21 -5°; C2 on C4 equatorial; C7 on C6 equatorial; F11 on C10 axial; Br13 on C12 axial, 0.222

NC(=O)[C@H]1C[C@@H](C(=O)O)C1:

1: H11-N1-C2-O3 0°; N1-C2-C4-C5 -52°; C5-C6-C7-O8 49°; C6-C7-O9-H17 -180°; hydrogen bond N1-H···O8 2.04 Å, 0.000
2: H11-N1-C2-O3 180°; N1-C2-C4-C5 131°; C5-C6-C7-O8 -129°; C6-C7-O9-H17 0°; hydrogen bond O9-H···O3 1.75 Å, 0.014
3: H11-N1-C2-O3 -178°; N1-C2-C4-C5 141°; C5-C6-C7-O8 105°; C6-C7-O9-H17 178°, 0.042
4: H11-N1-C2-O3 167°; N1-C2-C4-C5 53°; C5-C6-C7-O8 8°; C6-C7-O9-H17 -177°, 0.049
5: H11-N1-C2-O3 -179°; N1-C2-C4-C5 130°; C5-C6-C7-O8 50°; C6-C7-O9-H17 -180°, 0.065